# Bond dissociation enthalpies (computed, gas phase, 298.15 K, ±0.5 kcal/mol)

## C=CCC(N)C(=O)NCCl

bond  radicals formed                             bond dissociation enthalpy (kcal/mol)
C-C   allyl radical, [CH2]C=C + N[CH]C(=O)NCCl    60.7
C-Cl  [CH2]NC(=O)C(N)CC=C + chlorine atom, [Cl]   77.9
C-H   C=CC[C](N)C(=O)NCCl + hydrogen atom, [H]    83.4
C-N   C=CC[CH]C(=O)NCCl + amino radical, [NH2]    84.2
C-C   C=CC[CH]N + O=[C]NCCl                       84.9
C-H   C=C[CH]C(N)C(=O)NCCl + hydrogen atom, [H]   88.3
C-H   C=CCC(N)C(=O)N[CH]Cl + hydrogen atom, [H]   94.5
C-N   C=CCC(N)C([NH])=O + [CH2]Cl                 98.0
C-N   C=CCC(N)[C]=O + [NH]CCl                     98.6
N-H   C=CCC([NH])C(=O)NCCl + hydrogen atom, [H]   101.1
C-C   vinyl radical, [CH]=C + [CH2]C(N)C(=O)NCCl  102.5
C-H   C=[C]CC(N)C(=O)NCCl + hydrogen atom, [H]    108.7
C-H   [CH]=CCC(N)C(=O)NCCl + hydrogen atom, [H]   111.7
N-H   C=CCC(N)C(=O)[N]CCl + hydrogen atom, [H]    112.9

## C=CCC(N)C(=O)NCS(C)(=O)=O

bond  radicals formed                                     bond dissociation enthalpy (kcal/mol)
C-C   allyl radical, [CH2]C=C + CS(=O)(=O)CNC(=O)[CH]N    62.6
C-S   [CH2]NC(=O)C(N)CC=C + C[S](=O)=O                    64.8
C-S   C=CCC(N)C(=O)NC[S](=O)=O + methyl radical, [CH3]    70.8
C-H   C=CC[C](N)C(=O)NCS(C)(=O)=O + hydrogen atom, [H]    81.9
C-N   C=CC[CH]C(=O)NCS(C)(=O)=O + amino radical, [NH2]    83.6
C-C   C=CC[CH]N + CS(=O)(=O)CN[C]=O                       84.6
C-H   C=C[CH]C(N)C(=O)NCS(C)(=O)=O + hydrogen atom, [H]   86.8
C-H   C=CCC(N)C(=O)N[CH]S(C)(=O)=O + hydrogen atom, [H]   93.6
C-N   C=CCC(N)[C]=O + CS(=O)(=O)C[NH]                     99.6
N-H   C=CCC([NH])C(=O)NCS(C)(=O)=O + hydrogen atom, [H]   100.5
C-C   vinyl radical, [CH]=C + [CH2]C(N)C(=O)NCS(C)(=O)=O  101.3
C-N   C=CCC(N)C([NH])=O + [CH2]S(C)(=O)=O                 101.7
C-H   [CH2]S(=O)(=O)CNC(=O)C(N)CC=C + hydrogen atom, [H]  104.2
C-H   C=[C]CC(N)C(=O)NCS(C)(=O)=O + hydrogen atom, [H]    106.9
C-H   [CH]=CCC(N)C(=O)NCS(C)(=O)=O + hydrogen atom, [H]   110.9
N-H   C=CCC(N)C(=O)[N]CS(C)(=O)=O + hydrogen atom, [H]    113.5

## C=CCCNC(=O)C(N)C(C)(C)C

bond  radicals formed                                    bond dissociation enthalpy (kcal/mol)
C-C   allyl radical, [CH2]C=C + [CH2]NC(=O)C(N)C(C)(C)C  68.4
C-C   C=CCCNC(=O)[CH]N + tert-butyl radical, C[C](C)C    69.4
C-C   C=CCCN[C]=O + CC(C)(C)[CH]N                        81.5
C-N   C=CCCNC(=O)[CH]C(C)(C)C + amino radical, [NH2]     82.1
C-C   C=CCCNC(=O)C(N)[C](C)C + methyl radical, [CH3]     84.9
C-H   C=CCCNC(=O)[C](N)C(C)(C)C + hydrogen atom, [H]     86.7
C-H   C=C[CH]CNC(=O)C(N)C(C)(C)C + hydrogen atom, [H]    88.0
C-H   C=CC[CH]NC(=O)C(N)C(C)(C)C + hydrogen atom, [H]    93.0
C-N   C=CCC[NH] + CC(C)(C)C(N)[C]=O                      97.4
C-N   [CH2]CC=C + CC(C)(C)C(N)C([NH])=O                  97.8
N-H   C=CCCNC(=O)C([NH])C(C)(C)C + hydrogen atom, [H]    99.8
C-H   [CH2]C(C)(C)C(N)C(=O)NCCC=C + hydrogen atom, [H]   101.2
C-C   vinyl radical, [CH]=C + [CH2]CNC(=O)C(N)C(C)(C)C   101.5
C-H   C=[C]CCNC(=O)C(N)C(C)(C)C + hydrogen atom, [H]     107.6
N-H   C=CCC[N]C(=O)C(N)C(C)(C)C + hydrogen atom, [H]     108.8
C-H   [CH]=CCCNC(=O)C(N)C(C)(C)C + hydrogen atom, [H]    111.4

## C=CCNC(=O)C(N)Br

bond  radicals formed                            bond dissociation enthalpy (kcal/mol)
C-Br  C=CCNC(=O)[CH]N + bromine atom, [Br]       60.8
C-H   C=C[CH]NC(=O)C(N)Br + hydrogen atom, [H]   80.5
C-N   allyl radical, [CH2]C=C + [NH]C(=O)C(N)Br  82.4
C-C   C=CCN[C]=O + N[CH]Br                       85.0
C-N   C=CCNC(=O)[CH]Br + amino radical, [NH2]    85.6
C-H   C=CCNC(=O)[C](N)Br + hydrogen atom, [H]    86.7
C-C   vinyl radical, [CH]=C + [CH2]NC(=O)C(N)Br  94.2
C-N   C=CC[NH] + NC(Br)[C]=O                     100.6
N-H   C=CCNC(=O)C([NH])Br + hydrogen atom, [H]   103.9
N-H   C=CC[N]C(=O)C(N)Br + hydrogen atom, [H]    107.9
C-H   C=[C]CNC(=O)C(N)Br + hydrogen atom, [H]    109.6
C-H   [CH]=CCNC(=O)C(N)Br + hydrogen atom, [H]   111.1